Computed acidities (gas phase, 298.15 K, from a machine-learned potential, ±2 kJ/mol):

**C#Cc1ccccc1C(C)=O**

{"ion_formed": "[C-]#Cc1ccccc1C(C)=O", "atom": "C", "deprotonation_enthalpy_kj_per_mol": 1514.0}
{"ion_formed": "C#Cc1ccccc1C([CH2-])=O", "atom": "C", "deprotonation_enthalpy_kj_per_mol": 1514.7}

**C#Cc1ccccc1C(F)(F)F**

{"ion_formed": "[C-]#Cc1ccccc1C(F)(F)F", "atom": "C", "deprotonation_enthalpy_kj_per_mol": 1529.3}

**C#Cc1ccccc1C(N)=O**

{"ion_formed": "[C-]#Cc1ccccc1C(N)=O", "atom": "C", "deprotonation_enthalpy_kj_per_mol": 1488.7}
{"ion_formed": "C#Cc1ccccc1C([NH-])=O", "atom": "N", "deprotonation_enthalpy_kj_per_mol": 1493.5}

**C#Cc1ccccc1C1CC1**

{"ion_formed": "[C-]#Cc1ccccc1C1CC1", "atom": "C", "deprotonation_enthalpy_kj_per_mol": 1545.4}